Calculated effects of one substituent (isolated molecules, 298.15 K, ±2 kJ/mol)

**Bond dissociation enthalpy**

substituent,molecule,product,bond dissociation enthalpy (kJ/mol)
phenyl,COC(=O)CC(O)Cc1ccccc1,COC(=O)C[CH]O + [CH2]c1ccccc1,315
mercapto,COC(=O)CC(O)CS,COC(=O)C[CH]O + [CH2]S,338
acetamido,COC(=O)CC(O)CNC(C)=O,COC(=O)C[CH]O + [CH2]NC(C)=O,345
cyclopropyl,COC(=O)CC(O)CC1CC1,COC(=O)C[CH]O + [CH2]C1CC1,351
benzyl,COC(=O)CC(O)CCc1ccccc1,COC(=O)C[CH]O + [CH2]Cc1ccccc1,364

**Hydrogenation of the C=O bond with [H][H]**

substituent,molecule,product,reaction enthalpy (kJ/mol)
2-furyl,O=CCCc1ccco1,OCCCc1ccco1,-72
4-chlorophenyl,O=CCCc1ccc(Cl)cc1,OCCCc1ccc(Cl)cc1,-72
isopropenyl,C=C(C)CCC=O,C=C(C)CCCO,-72
trifluoromethyl,O=CCCC(F)(F)F,OCCCC(F)(F)F,-71
trimethylsilyl,C[Si](C)(C)CCC=O,C[Si](C)(C)CCCO,-68

**Proton affinity**

substituent,molecule,product,proton affinity (kJ/mol)
H,N#CCC=S,N#CCC=[SH+],746
dihydroxyboryl,N#CCC(=S)B(O)O,N#CCC(=[SH+])B(O)O,781
aminomethyl,N#CCC(=S)CN,N#CCC(=[SH+])CN,792
2-hydroxyethyl,N#CCC(=S)CCO,N#CCC(=[SH+])CCO,806
methoxymethyl,COCC(=S)CC#N,COCC(=[SH+])CC#N,815